# Bond dissociation enthalpies of CC(C)(C)CC(=O)NCc1ccccc1, calculated (isolated molecules, 298.15 K, machine-learned potential, ±3 kJ/mol)

{"bond": "C-C", "radicals_formed": "[CH3] (methyl radical) + C[C](C)CC(=O)NCc1ccccc1", "bond_dissociation_enthalpy_kj_per_mol": 362.8}
{"bond": "C-C", "radicals_formed": "C[C](C)C (tert-butyl radical) + [CH2]C(=O)NCc1ccccc1", "bond_dissociation_enthalpy_kj_per_mol": 351.5}
{"bond": "C-C", "radicals_formed": "[CH2]C(C)(C)C + O=[C]NCc1ccccc1", "bond_dissociation_enthalpy_kj_per_mol": 372.1}
{"bond": "C-N", "radicals_formed": "CC(C)(C)C[C]=O + [NH]Cc1ccccc1", "bond_dissociation_enthalpy_kj_per_mol": 406.8}
{"bond": "C-N", "radicals_formed": "CC(C)(C)CC([NH])=O + [CH2]c1ccccc1 (benzyl radical)", "bond_dissociation_enthalpy_kj_per_mol": 353.2}
{"bond": "C-C", "radicals_formed": "[CH2]NC(=O)CC(C)(C)C + [c]1ccccc1 (phenyl radical)", "bond_dissociation_enthalpy_kj_per_mol": 404.8}
{"bond": "C-H", "radicals_formed": "[CH2]C(C)(C)CC(=O)NCc1ccccc1 + [H] (hydrogen atom)", "bond_dissociation_enthalpy_kj_per_mol": 429.3}
{"bond": "C-H", "radicals_formed": "CC(C)(C)[CH]C(=O)NCc1ccccc1 + [H] (hydrogen atom)", "bond_dissociation_enthalpy_kj_per_mol": 400.7}
{"bond": "N-H", "radicals_formed": "CC(C)(C)CC(=O)[N]Cc1ccccc1 + [H] (hydrogen atom)", "bond_dissociation_enthalpy_kj_per_mol": 451.0}
{"bond": "C-H", "radicals_formed": "CC(C)(C)CC(=O)N[CH]c1ccccc1 + [H] (hydrogen atom)", "bond_dissociation_enthalpy_kj_per_mol": 346.8}
{"bond": "C-H", "radicals_formed": "CC(C)(C)CC(=O)NCc1[c]cccc1 + [H] (hydrogen atom)", "bond_dissociation_enthalpy_kj_per_mol": 469.8}
{"bond": "C-H", "radicals_formed": "CC(C)(C)CC(=O)NCc1c[c]ccc1 + [H] (hydrogen atom)", "bond_dissociation_enthalpy_kj_per_mol": 470.8}
{"bond": "C-H", "radicals_formed": "CC(C)(C)CC(=O)NCc1cc[c]cc1 + [H] (hydrogen atom)", "bond_dissociation_enthalpy_kj_per_mol": 471.9}